**Enthalpies of isomers, computed (gas phase, 298.15 K)**

C11H19PSi (±2 kJ/mol):

isomer: ΔH relative to the lowest isomer listed (kJ/mol)
- CP(C)c1cccc([Si](C)(C)C)c1: 0
- CP(C)c1ccc([Si](C)(C)C)cc1: 1
- Cc1ccc(C[P@@H][Si](C)(C)C)cc1: 6
- C[Si](C)(C)C[P@@H]Cc1ccccc1: 9
- C[Si](C)(C)[P@@H]CCc1ccccc1: 19

C17H26N2O (±1.3 kJ/mol):

- CN[C@@H]1CCCc2ccc(C[C@@H]3CCC[C@H]3NO)cc21: 0
- CN[C@@H]1CCCc2ccc(C[C@H]3CCC[C@H]3NO)cc21: 1
- CN[C@@H]1CCCc2ccc(C[C@H]3CCC[C@@H]3NO)cc21: 10
- CN[C@@H]1CCCc2ccc(C[C@@H]3CCC[C@@H]3NO)cc21: 13

C6H11N3O2 (±0.9 kJ/mol):

- NC(=O)[C@@]12COC[C@@H]1NCN2: 0
- NC(=O)[C@@]12COC[C@H]1NCN2: 84

C9H12BrP (±2 kJ/mol):

- CP(C)[C@@H](Br)c1ccccc1: 0
- CP(C)c1cccc(CBr)c1: 5
- Cc1ccc(Br)cc1P(C)C: 7

C8H12NPS (±0.9 kJ/mol):

- CP(C)[N@@]1C[C@@H]1c1cccs1: 0
- CP(C)[N@@]1C[C@H]1c1cccs1: 9

C7H10O4 (±0.9 kJ/mol):

- C=C[C@@H](CO)O/C=C/C(=O)O: 0
- C=C[C@@H](CO)O/C=C\C(=O)O: 7

C5H5NO2S (±1.7 kJ/mol):

- O=C(O)Nc1cccs1: 0
- N#C[C@@H]1C[C@@H](S)OC1=O: 78
- N#CCC(=O)CC(=O)S: 91
- N#CC(=O)CCC(=O)S: 110

C7H11NO3S (±0.9 kJ/mol):

- C[S@@](=O)[C@H]1CCC=C[C@@H]1[N+](=O)[O-]: 0
- C[S@@](=O)[C@@H]1CCC=C[C@H]1[N+](=O)[O-]: 3
- C[S@@](=O)[C@@H]1CCC=C[C@@H]1[N+](=O)[O-]: 9
- C[S@@](=O)[C@H]1CCC=C[C@H]1[N+](=O)[O-]: 10